## Bond lengths and angles of O=C[C@@H]1CC[C@H](O)C[C@H]1CO (computed, gas phase, atoms numbered as in the SMILES, hydrogens last)

bond: length (Å)
- O1=C2: 1.212
- C2-C3: 1.501
- C3-C4: 1.527
- C4-C5: 1.524
- C5-C6: 1.518
- C6-O7: 1.428
- C6-C8: 1.523
- C8-C9: 1.526
- C9-C10: 1.529
- C10-O11: 1.416
- C9-C3: 1.542
- C2-H12: 1.106
- C3-H13: 1.093
- C4-H14: 1.092
- C4-H15: 1.092
- C5-H16: 1.093
- C5-H17: 1.090
- C6-H18: 1.094
- O7-H19: 0.959
- C8-H20: 1.093
- C8-H21: 1.094
- C9-H22: 1.096
- C10-H23: 1.093
- C10-H24: 1.090
- O11-H25: 0.963

angle: value (degrees)
- O1-C2-C3: 123.6
- C2-C3-C4: 112.0
- C2-C3-C9: 109.7
- C4-C3-C9: 110.7
- C3-C4-C5: 110.4
- C4-C5-C6: 111.6
- C5-C6-O7: 106.4
- C5-C6-C8: 111.4
- O7-C6-C8: 111.2
- C6-C8-C9: 112.5
- C8-C9-C10: 111.6
- C8-C9-C3: 108.7
- C10-C9-C3: 112.0
- C9-C10-O11: 113.1